**Reaction enthalpies from bond strengths (computed, gas phase, 298.15 K, bond dissociation enthalpies in kJ/mol, machine-learned potential, ±3 kJ/mol)**

CN(C)CC(=O)Nc1cccc(C(C)(C)C)c1 + ClCl → CCl + CN(C)CC(=O)Nc1cccc(C(C)(C)Cl)c1: ΔH -95 kJ/mol
  broken: C-C in CN(C)CC(=O)Nc1cccc(C(C)(C)C)c1 318, Cl-Cl in ClCl 242
  formed: C-Cl in CCl 350, C-Cl in CN(C)CC(=O)Nc1cccc(C(C)(C)Cl)c1 305